A distorted molecule, calculated positions (Å), relaxed positions (Å), forces (eV/Å, ±0.009) and work on the way back, half of force times distance (eV). Atoms in the order of the SMILES, hydrogens last

# C[S@](=O)[C@@H]1CSCS1

Positions:
C1 0.640 1.206 -1.604
S2 1.664 -0.150 -1.102
O3 1.629 -1.256 -2.017
C4 0.672 -0.848 0.493
C5 -0.799 -1.083 0.132
S6 -1.699 0.170 0.320
C7 -1.167 0.538 1.924
S8 0.665 0.572 1.782
H9 -0.226 0.774 -2.021
H10 1.187 1.677 -2.418
H11 0.592 1.940 -0.652
H12 1.375 -1.576 0.661
H13 -0.676 -1.487 -0.902
H14 -0.854 -2.018 0.657
H15 -1.412 1.615 2.139
H16 -1.445 -0.123 2.686

Relaxed positions:
C1 0.650 1.207 -1.624
S2 1.689 -0.128 -1.032
O3 1.567 -1.221 -2.028
C4 0.726 -0.713 0.417
C5 -0.684 -1.186 0.078
S6 -1.866 0.140 0.386
C7 -1.091 0.584 1.943
S8 0.713 0.526 1.737
H9 -0.305 0.806 -1.953
H10 1.194 1.626 -2.468
H11 0.519 1.952 -0.845
H12 1.325 -1.567 0.734
H13 -0.735 -1.481 -0.972
H14 -0.935 -2.050 0.691
H15 -1.377 1.601 2.202
H16 -1.391 -0.098 2.735

Forces:
C1 1.093 1.540 1.609
S2 1.052 1.485 3.810
O3 -0.709 -1.847 -2.104
C4 -0.164 5.834 -1.351
C5 7.018 -7.920 -2.070
S6 -6.056 5.539 0.076
C7 1.516 2.906 -0.043
S8 0.321 -1.628 -0.555
H9 -1.553 0.065 -0.064
H10 0.142 0.168 0.092
H11 -0.335 -1.782 -2.374
H12 0.920 -2.261 0.954
H13 -0.700 0.618 0.141
H14 -1.757 -0.597 0.848
H15 -0.134 -1.217 0.031
H16 -0.655 -0.902 1.001

Work:
C1 -0.010
S2 0.163
O3 0.001
C4 0.441
C5 0.867
S6 0.425
C7 0.124
S8 0.058
H9 0.060
H10 -0.006
H11 0.231
H12 0.002
H13 0.018
H14 0.095
H15 0.007
H16 -0.004

Sum of the work: 2.471 eV. Energy above the relaxed shape: 2.378 eV